**Computed enthalpies of isomers of C11H10O (gas phase, 298.15 K, ±0.5 kcal/mol)**

{"isomer": "O=C=C/C=C/Cc1ccccc1", "relative_enthalpy_kcal_per_mol": 0.0}
{"isomer": "C=CC(=C=O)Cc1ccccc1", "relative_enthalpy_kcal_per_mol": 0.7}
{"isomer": "C=CCC(=C=O)c1ccccc1", "relative_enthalpy_kcal_per_mol": 2.6}
{"isomer": "Cc1ccc(C=C=CC=O)cc1", "relative_enthalpy_kcal_per_mol": 6.4}
{"isomer": "C#CCCC(=O)c1ccccc1", "relative_enthalpy_kcal_per_mol": 8.6}
{"isomer": "O=CC=C=CCc1ccccc1", "relative_enthalpy_kcal_per_mol": 11.4}
{"isomer": "O=CCC=C=Cc1ccccc1", "relative_enthalpy_kcal_per_mol": 11.8}
{"isomer": "C#CC/C(O)=C/c1ccccc1", "relative_enthalpy_kcal_per_mol": 18.2}
{"isomer": "C=CC=C=COc1ccccc1", "relative_enthalpy_kcal_per_mol": 32.0}
{"isomer": "C=CC#CCOc1ccccc1", "relative_enthalpy_kcal_per_mol": 33.1}
{"isomer": "C(=Cc1ccccc1)=C[C@@H]1CO1", "relative_enthalpy_kcal_per_mol": 33.6}
{"isomer": "C#CCCC=C=Cc1ccco1", "relative_enthalpy_kcal_per_mol": 61.0}